Computed deprotonation enthalpies (isolated molecules, 298.15 K, ±0.02 eV)

COC1CCCC(O)C1:

ion formed: atom; deprotonation enthalpy (eV)
- COC1CCCC([O-])C1: O; 16.089

C=CC(CO)CCCO:

- C=CC(C[O-])CCCO: O; 15.372
- C=CC(CO)CCC[O-]: O; 15.378

CC1CCCCCC1O:

- CC1CCCCCC1[O-]: O; 16.140